Calculated positions (Å), relaxed molecules. Atoms in no particular order

| atom | x (Å) | y (Å) | z (Å) |
| --- | --- | --- | --- |
| H1 | -1.850 | 0.479 | -3.009 |
| C2 | -1.162 | 0.454 | -2.159 |
| H3 | 0.784 | -1.707 | -1.255 |
| H4 | -0.392 | 2.745 | -3.461 |
| H5 | -1.913 | 0.158 | 1.492 |
| C6 | -0.042 | -0.490 | 2.315 |
| C7 | -1.667 | -0.510 | -1.102 |
| F8 | 1.638 | -1.340 | 4.340 |
| C9 | -0.674 | -0.748 | -0.001 |
| C10 | 0.559 | -1.347 | -0.260 |
| H11 | -0.344 | 3.835 | -2.045 |
| C12 | -0.966 | -0.321 | 1.291 |
| H13 | -2.601 | -0.147 | -0.686 |
| C14 | -0.188 | 2.818 | -2.393 |
| H15 | -0.195 | 0.135 | -2.550 |
| H16 | 2.436 | -1.992 | 0.555 |
| H17 | -0.273 | -0.159 | 3.317 |
| C18 | 1.487 | -1.518 | 0.756 |
| H19 | 0.854 | 2.536 | -2.241 |
| O20 | -1.674 | 2.211 | -0.630 |
| F21 | 3.013 | -0.155 | 3.186 |
| F22 | 2.987 | -2.293 | 2.954 |
| C23 | 1.182 | -1.088 | 2.045 |
| Br24 | -2.138 | -2.204 | -1.973 |
| C25 | 2.203 | -1.224 | 3.134 |
| C26 | -1.064 | 1.872 | -1.620 |

SMILES: CC(=O)C[C@@H](Br)c1ccc(C(F)(F)F)cc1


| atom | x (Å) | y (Å) | z (Å) |
| --- | --- | --- | --- |
| C1 | -1.497 | -0.309 | 3.103 |
| C2 | -0.345 | 0.157 | 2.414 |
| H3 | -0.027 | -0.804 | -1.519 |
| H4 | -1.540 | -0.480 | 4.167 |
| H5 | -3.549 | -0.836 | 2.515 |
| C6 | 0.564 | 0.056 | -1.231 |
| H7 | 1.300 | 1.223 | 0.435 |
| C8 | 1.886 | -0.203 | -3.116 |
| F9 | 3.131 | -0.055 | -3.524 |
| C10 | -2.555 | -0.508 | 2.264 |
| H11 | 0.600 | 0.381 | 2.885 |
| F12 | 1.098 | 0.588 | -3.836 |
| S13 | -2.169 | -0.125 | 0.641 |
| C14 | -0.559 | 0.296 | 1.070 |
| O15 | 1.843 | 0.087 | -1.798 |
| O16 | -0.104 | 1.282 | -1.168 |
| C17 | 0.420 | 0.715 | 0.058 |
| F18 | 1.507 | -1.461 | -3.361 |

SMILES: FC(F)(F)O[C@@H]1O[C@H]1c1cccs1